Bond dissociation enthalpy by substituent (calculated, gas phase, 298.15 K, ±0.5 kcal/mol)

| substituent | molecule | product | bond dissociation enthalpy (kcal/mol) |
| --- | --- | --- | --- |
| methylthio | CSC(C)CCCO | CS[CH]CCCO + [CH3] | 82.0 |
| ethyl | CCC(C)CCCO | CC[CH]CCCO + [CH3] | 87.7 |
| hydroxy | CC(O)CCCO | [CH3] + O[CH]CCCO | 87.6 |
| trifluoromethyl | CC(CCCO)C(F)(F)F | [CH3] + OCCC[CH]C(F)(F)F | 90.7 |
| peroxycarboxy | CC(CCCO)C(=O)OO | [CH3] + O=C([CH]CCCO)OO | 83.3 |
| cyano | CC(C#N)CCCO | [CH3] + N#C[CH]CCCO | 81.9 |
| aminomethyl | CC(CN)CCCO | [CH3] + NC[CH]CCCO | 86.0 |
| carbamoyl | CC(CCCO)C(N)=O | [CH3] + NC(=O)[CH]CCCO | 81.9 |

| substituent | molecule | product | bond dissociation enthalpy (kcal/mol) |
| --- | --- | --- | --- |
| formyl | C=CC(C=O)SC#N | C=C[C](C=O)SC#N + [H] | 77.6 |
| methoxymethyl | C=CC(COC)SC#N | C=C[C](COC)SC#N + [H] | 84.7 |
| cyclopropyl | C=CC(SC#N)C1CC1 | C=C[C](SC#N)C1CC1 + [H] | 83.0 |
| hydroxy | C=CC(O)SC#N | C=C[C](O)SC#N + [H] | 82.2 |
| ethynyl | C#CC(C=C)SC#N | C#C[C](C=C)SC#N + [H] | 77.3 |
| hydroxymethyl | C=CC(CO)SC#N | C=C[C](CO)SC#N + [H] | 84.4 |
| cyano | C=CC(C#N)SC#N | C=C[C](C#N)SC#N + [H] | 79.9 |
| chloromethyl | C=CC(CCl)SC#N | C=C[C](CCl)SC#N + [H] | 83.9 |

| substituent | molecule | product | bond dissociation enthalpy (kcal/mol) |
| --- | --- | --- | --- |
| chloro | COCOc1cccc(Cl)c1 | COCOc1[c]c(Cl)ccc1 + [H] | 115.0 |
| formyl | COCOc1cccc(C=O)c1 | COCOc1[c]c(C=O)ccc1 + [H] | 114.3 |
| fluoro | COCOc1cccc(F)c1 | COCOc1[c]c(F)ccc1 + [H] | 117.4 |
| acetamido | COCOc1cccc(NC(C)=O)c1 | COCOc1[c]c(NC(C)=O)ccc1 + [H] | 113.7 |
| ethynyl | C#Cc1cccc(OCOC)c1 | C#Cc1[c]c(OCOC)ccc1 + [H] | 114.6 |
| ethyl | CCc1cccc(OCOC)c1 | CCc1[c]c(OCOC)ccc1 + [H] | 112.9 |
| hydroxy | COCOc1cccc(O)c1 | COCOc1[c]c(O)ccc1 + [H] | 115.5 |
| tert-butyl | COCOc1cccc(C(C)(C)C)c1 | COCOc1[c]c(C(C)(C)C)ccc1 + [H] | 111.8 |